**Conformers (calculated, isolated molecules, atoms numbered as in the SMILES, hydrogens last, machine-learned potential, ±0.1 kcal/mol)**

COc1ccnc(C(=O)O)c1:

conformer	shape	relative energy (kcal/mol)
1	C1-O2-C3-C4 -180°; N6-C7-C8-O9 180°; C7-C8-O10-H17 0°; hydrogen bond O10-H···N6 1.96 Å	0.00
2	C1-O2-C3-C4 0°; N6-C7-C8-O9 180°; C7-C8-O10-H17 0°; hydrogen bond O10-H···N6 1.96 Å	0.89
3	C1-O2-C3-C4 -180°; N6-C7-C8-O9 179°; C7-C8-O10-H17 -180°	4.43

18
COc1ccnc(C(=O)O)c1 conformer 1, 0.00 kcal/mol
C 2.088 -2.022 -0.488
O 2.210 -0.705 0.035
C 1.078 0.009 0.152
C 1.204 1.303 0.664
C 0.071 2.080 0.805
N -1.157 1.658 0.476
C -1.254 0.423 -0.012
C -2.645 -0.025 -0.373
O -2.887 -1.110 -0.826
O -3.578 0.897 -0.140
C -0.188 -0.447 -0.198
H 1.455 -2.637 0.151
H 1.681 -2.001 -1.499
H 3.094 -2.425 -0.507
H 2.178 1.677 0.940
H 0.142 3.084 1.199
H -3.105 1.669 0.221
H -0.387 -1.427 -0.600

18
COc1ccnc(C(=O)O)c1 conformer 2, 0.89 kcal/mol
C 1.704 -1.269 2.347
O 1.624 -0.175 1.446
C 0.585 -0.156 0.594
C -0.416 -1.124 0.537
C -1.432 -0.970 -0.402
N -1.507 0.049 -1.252
C -0.533 0.969 -1.177
C -0.648 2.111 -2.149
O 0.141 3.014 -2.199
O -1.713 2.024 -2.948
C 0.521 0.922 -0.290
H 2.599 -1.101 2.935
H 1.792 -2.212 1.807
H 0.834 -1.298 3.003
H -0.427 -1.979 1.193
H -2.221 -1.707 -0.465
H -2.173 1.205 -2.692
H 1.270 1.699 -0.288

18
COc1ccnc(C(=O)O)c1 conformer 3, 4.43 kcal/mol
C -1.945 -1.940 1.027
O -1.007 -1.186 1.782
C -0.206 -0.349 1.095
C 0.717 0.388 1.837
C 1.560 1.259 1.172
N 1.552 1.448 -0.153
C 0.665 0.734 -0.839
C 0.617 0.905 -2.325
O -0.136 0.286 -3.037
O 1.486 1.809 -2.789
C -0.235 -0.174 -0.283
H -1.438 -2.589 0.312
H -2.487 -2.542 1.747
H -2.637 -1.285 0.499
H 0.764 0.269 2.909
H 2.285 1.839 1.728
H 1.355 1.828 -3.745
H -0.911 -0.699 -0.937

OC[C@H](C#CS)[C@H]1CC[C@H]2CC[C@]2(S)C1:

conformer	shape	relative energy (kcal/mol)
1	H16-O1-C2-C3 -61°; O1-C2-C3-C4 64°; C2-C3-C7-C8 -178°; C12-C13-S14-H31 37°	0.00
2	H16-O1-C2-C3 54°; O1-C2-C3-C4 -56°; C2-C3-C7-C8 179°; C12-C13-S14-H31 -65°	0.06
3	H16-O1-C2-C3 -61°; O1-C2-C3-C4 63°; C2-C3-C7-C8 -179°; C12-C13-S14-H31 169°	0.12
4	H16-O1-C2-C3 59°; O1-C2-C3-C4 -61°; C2-C3-C7-C8 66°; C12-C13-S14-H31 37°	0.32
5	H16-O1-C2-C3 73°; O1-C2-C3-C4 179°; C2-C3-C7-C8 61°; C12-C13-S14-H31 179°	0.74

OC[C@H](C#CS)[C@H]1CC[C@H]2CC[C@@]2(S)C1:

conformer	shape	relative energy (kcal/mol)
1	H16-O1-C2-C3 57°; O1-C2-C3-C4 -56°; C2-C3-C7-C8 73°; C12-C13-S14-H31 -52°	0.00
2	H16-O1-C2-C3 -173°; O1-C2-C3-C4 72°; C2-C3-C7-C8 -173°; C12-C13-S14-H31 -56°; C3 on C7 equatorial; C11 on C10 axial; C12 on C13 axial; S14 on C13 axial	0.25
3	H16-O1-C2-C3 -172°; O1-C2-C3-C4 63°; C2-C3-C7-C8 79°; C12-C13-S14-H31 -58°; C3 on C7 equatorial; C11 on C10 axial; C12 on C13 axial; S14 on C13 axial	0.55
4	H16-O1-C2-C3 67°; O1-C2-C3-C4 -179°; C2-C3-C7-C8 -75°; C12-C13-S14-H31 88°; C3 on C7 equatorial; C11 on C10 axial; C12 on C13 axial; S14 on C13 axial	0.80
5	H16-O1-C2-C3 171°; O1-C2-C3-C4 -68°; C2-C3-C7-C8 -67°; C12-C13-S14-H31 86°	1.23

OC[C@H](C#CS)[C@@H]1CC[C@H]2CC[C@]2(S)C1:

conformer	shape	relative energy (kcal/mol)
1	H16-O1-C2-C3 58°; O1-C2-C3-C4 -62°; C2-C3-C7-C8 -169°; C12-C13-S14-H31 -64°; C3 on C7 equatorial; C11 on C10 equatorial; C12 on C13 equatorial; S14 on C13 axial	0.00
2	H16-O1-C2-C3 -70°; O1-C2-C3-C4 -178°; C2-C3-C7-C8 -171°; C12-C13-S14-H31 -57°; C3 on C7 equatorial; C11 on C10 equatorial; C12 on C13 equatorial; S14 on C13 axial	0.56
3	H16-O1-C2-C3 -60°; O1-C2-C3-C4 66°; C2-C3-C7-C8 -52°; C12-C13-S14-H31 163°; C3 on C7 equatorial; C11 on C10 equatorial; C12 on C13 equatorial; S14 on C13 axial	0.80
4	H16-O1-C2-C3 54°; O1-C2-C3-C4 -53°; C2-C3-C7-C8 -55°; C12-C13-S14-H31 161°; C3 on C7 equatorial; C11 on C10 equatorial; C12 on C13 equatorial; S14 on C13 axial	0.93
5	H16-O1-C2-C3 179°; O1-C2-C3-C4 -177°; C2-C3-C7-C8 -169°; C12-C13-S14-H31 -67°; C3 on C7 equatorial; C11 on C10 equatorial; C12 on C13 equatorial; S14 on C13 axial	1.25

OC[C@H](C#CS)[C@@H]1CC[C@H]2CC[C@@]2(S)C1:

conformer	shape	relative energy (kcal/mol)
1	H16-O1-C2-C3 -60°; O1-C2-C3-C4 64°; C2-C3-C7-C8 -55°; C12-C13-S14-H31 -52°; C3 on C7 axial; C11 on C10 axial; C12 on C13 axial; S14 on C13 axial	0.00
2	H16-O1-C2-C3 -60°; O1-C2-C3-C4 65°; C2-C3-C7-C8 -56°; C12-C13-S14-H31 110°; C3 on C7 axial; C11 on C10 axial; C12 on C13 axial; S14 on C13 axial	0.28
3	H16-O1-C2-C3 -60°; O1-C2-C3-C4 64°; C2-C3-C7-C8 -53°; C12-C13-S14-H31 -54°	1.65
4	H16-O1-C2-C3 -61°; O1-C2-C3-C4 63°; C2-C3-C7-C8 -55°; C12-C13-S14-H31 -180°	1.99
5	H16-O1-C2-C3 173°; O1-C2-C3-C4 -157°; C2-C3-C7-C8 -58°; C12-C13-S14-H31 -53°; C3 on C7 axial; C11 on C10 axial; C12 on C13 axial; S14 on C13 axial	2.33

CN(CF)C(=O)CS(C)(=O)=O:

conformer	shape	relative energy (kcal/mol)
1	C1-N2-C3-F4 90°; C1-N2-C5-O6 7°; N2-C5-C7-S8 -94°; C5-C7-S8-C9 -64°	0.00
2	C1-N2-C3-F4 -87°; C1-N2-C5-O6 -8°; N2-C5-C7-S8 92°; C5-C7-S8-C9 60°	0.04
3	C1-N2-C3-F4 72°; C1-N2-C5-O6 -166°; N2-C5-C7-S8 -93°; C5-C7-S8-C9 -60°	1.88
4	C1-N2-C3-F4 -60°; C1-N2-C5-O6 0°; N2-C5-C7-S8 -97°; C5-C7-S8-C9 -58°	2.80